Bonds broken and formed (calculated, isolated molecules, 298.15 K, bond dissociation enthalpies in kcal/mol, ±0.5 kcal/mol)

ON=C(CB(O)O)C1CCC1 + C → CB(O)O + CC(=NO)C1CCC1
Broken: B-C in ON=C(CB(O)O)C1CCC1 95.9, C-H in C 104.7
Formed: B-C in CB(O)O 105.3, C-H in CC(=NO)C1CCC1 89.4
ΔH = 200.6 - 194.7 = 5.9 kcal/mol